**Calculated bond dissociation enthalpy by substituent (isolated molecules, 298.15 K, ±0.6 kcal/mol)**

substituent: molecule | product | bond dissociation enthalpy (kcal/mol)
- 2-thienyl: C(=CCC1CC1)=Cc1cccs1 | [C](=C=CCC1CC1)c1cccs1 + [H] | 85.4
- 4-chlorophenyl: Clc1ccc(C=C=CCC2CC2)cc1 | Clc1ccc([C]=C=CCC2CC2)cc1 + [H] | 86.6
- cyano: N#CC=C=CCC1CC1 | N#C[C]=C=CCC1CC1 + [H] | 86.7
- 4-pyridyl: C(=CCC1CC1)=Cc1ccncc1 | [C](=C=CCC1CC1)c1ccncc1 + [H] | 87.3
- mercapto: SC=C=CCC1CC1 | S[C]=C=CCC1CC1 + [H] | 88.5
- methylthio: CSC=C=CCC1CC1 | CS[C]=C=CCC1CC1 + [H] | 89.0
- H: C=C=CCC1CC1 | [CH]=C=CCC1CC1 + [H] | 89.9
- propargyl: C#CCC=C=CCC1CC1 | C#CC[C]=C=CCC1CC1 + [H] | 90.0
- cyanomethyl: N#CCC=C=CCC1CC1 | N#CC[C]=C=CCC1CC1 + [H] | 90.8
- acetoxy: CC(=O)OC=C=CCC1CC1 | CC(=O)O[C]=C=CCC1CC1 + [H] | 99.5

- dimethylphosphino: CP(C)C(O)Cc1ccncc1 | CP(C)C([O])Cc1ccncc1 + [H] | 95.5
- H: OCCc1ccncc1 | [O]CCc1ccncc1 + [H] | 105.8
- amino: NC(O)Cc1ccncc1 | NC([O])Cc1ccncc1 + [H] | 106.3
- 4-cyanophenyl: N#Cc1ccc(C(O)Cc2ccncc2)cc1 | N#Cc1ccc(C([O])Cc2ccncc2)cc1 + [H] | 106.9
- methoxy: COC(O)Cc1ccncc1 | COC([O])Cc1ccncc1 + [H] | 107.1
- 2-furyl: OC(Cc1ccncc1)c1ccco1 | [O]C(Cc1ccncc1)c1ccco1 + [H] | 107.5
- acetoxy: CC(=O)OC(O)Cc1ccncc1 | CC(=O)OC([O])Cc1ccncc1 + [H] | 108.8
- cyano: N#CC(O)Cc1ccncc1 | N#CC([O])Cc1ccncc1 + [H] | 109.1

- dimethylamino: CC(=O)COC(=O)C(N)N(C)C | CC(=O)C[O] + CN(C)C(N)[C]=O | 97.8
- H: CC(=O)COC(=O)CN | CC(=O)C[O] + NC[C]=O | 98.1
- aminomethyl: CC(=O)COC(=O)C(N)CN | CC(=O)C[O] + NCC(N)[C]=O | 98.3
- amino: CC(=O)COC(=O)C(N)N | CC(=O)C[O] + NC(N)[C]=O | 98.3
- tert-butyl: CC(=O)COC(=O)C(N)C(C)(C)C | CC(=O)C[O] + CC(C)(C)C(N)[C]=O | 98.5
- mercapto: CC(=O)COC(=O)C(N)S | CC(=O)C[O] + NC(S)[C]=O | 98.6
- methoxycarbonyl: COC(=O)C(N)C(=O)OCC(C)=O | COC(=O)C(N)[C]=O + CC(=O)C[O] | 98.7
- vinyl: C=CC(N)C(=O)OCC(C)=O | C=CC(N)[C]=O + CC(=O)C[O] | 98.7
- methylthio: CSC(N)C(=O)OCC(C)=O | CSC(N)[C]=O + CC(=O)C[O] | 98.8
- methyl: CC(=O)COC(=O)C(C)N | CC(=O)C[O] + CC(N)[C]=O | 98.9
- benzyl: CC(=O)COC(=O)C(N)Cc1ccccc1 | CC(=O)C[O] + NC([C]=O)Cc1ccccc1 | 98.9
- methoxy: COC(N)C(=O)OCC(C)=O | COC(N)[C]=O + CC(=O)C[O] | 98.9
- ethynyl: C#CC(N)C(=O)OCC(C)=O | C#CC(N)[C]=O + CC(=O)C[O] | 99.0
- cyclopropyl: CC(=O)COC(=O)C(N)C1CC1 | CC(=O)C[O] + NC([C]=O)C1CC1 | 99.0
- ethyl: CCC(N)C(=O)OCC(C)=O | CCC(N)[C]=O + CC(=O)C[O] | 99.1
- fluoro: CC(=O)COC(=O)C(N)F | CC(=O)C[O] + NC(F)[C]=O | 99.2
- isopropyl: CC(=O)COC(=O)C(N)C(C)C | CC(=O)C[O] + CC(C)C(N)[C]=O | 99.4
- trifluoromethyl: CC(=O)COC(=O)C(N)C(F)(F)F | CC(=O)C[O] + NC([C]=O)C(F)(F)F | 99.4
- formyl: CC(=O)COC(=O)C(N)C=O | CC(=O)C[O] + NC([C]=O)C=O | 99.4
- acetamido: CC(=O)COC(=O)C(N)NC(C)=O | CC(=O)C[O] + CC(=O)NC(N)[C]=O | 99.6
- acetoxy: CC(=O)COC(=O)C(N)OC(C)=O | CC(=O)C[O] + CC(=O)OC(N)[C]=O | 99.7
- phenyl: CC(=O)COC(=O)C(N)c1ccccc1 | CC(=O)C[O] + NC([C]=O)c1ccccc1 | 100.1
- carboxy: CC(=O)COC(=O)C(N)C(=O)O | CC(=O)C[O] + NC([C]=O)C(=O)O | 100.2
- hydroxymethyl: CC(=O)COC(=O)C(N)CO | CC(=O)C[O] + NC([C]=O)CO | 100.3
- cyano: CC(=O)COC(=O)C(N)C#N | CC(=O)C[O] + N#CC(N)[C]=O | 100.3
- hydroxy: CC(=O)COC(=O)C(N)O | CC(=O)C[O] + NC(O)[C]=O | 100.3
- bromo: CC(=O)COC(=O)C(N)Br | CC(=O)C[O] + NC(Br)[C]=O | 100.4
- chloro: CC(=O)COC(=O)C(N)Cl | CC(=O)C[O] + NC(Cl)[C]=O | 100.5
- nitro: CC(=O)COC(=O)C(N)[N+](=O)[O-] | CC(=O)C[O] + NC([C]=O)[N+](=O)[O-] | 100.8
- methylsulfonyl: CC(=O)COC(=O)C(N)S(C)(=O)=O | CC(=O)C[O] + CS(=O)(=O)C(N)[C]=O | 100.9
- acetyl: CC(=O)COC(=O)C(N)C(C)=O | CC(=O)C[O] + CC(=O)C(N)[C]=O | 100.9
- carbamoyl: CC(=O)COC(=O)C(N)C(N)=O | CC(=O)C[O] + NC(=O)C(N)[C]=O | 102.2